Proton affinities, computed (gas phase, 298.15 K, from a machine-learned potential, ±0.5 kcal/mol):

**CC(=O)C(C)C(=O)O**

ion formed: atom; proton affinity (kcal/mol)
CC(=[OH+])C(C)C(=O)O: O; 205.6

**CC(=O)CC(C)C(=O)O**

CC(=[OH+])CC(C)C(=O)O: O; 211.1